# Reaction thermochemistry, computed (gas phase, 298.15 K, from a machine-learned potential, ±0.6 kcal/mol)

reaction: type, reaction enthalpy (kcal/mol), Gibbs energy of reaction (kcal/mol)
- NCC(=O)CC(=O)O = CC(=O)CN + O=C=O (carbon dioxide): loss of carbon dioxide, -9.3, -21.0
- N#CN1CCC(c2ccccc2)CC1 + ClCl (chlorine) = N#CN1CCC(Cl)(c2ccccc2)CC1 + Cl (hydrogen chloride): chlorination of a saturated carbon, -30.0, -28.8
- O=CC=CCO + Br (hydrogen bromide) = O=CC(Br)CCO: addition of hydrogen bromide to the C=C bond, -14.2, -3.7
- CP(C[Si](C)(C)C)c1nccs1 + ClCl (chlorine) = C[Si](C)(C)CP(CCl)c1nccs1 + Cl (hydrogen chloride): chlorination of a saturated carbon, -26.3, -25.4
- CC(=O)OC(C)CCN + O (water) = CC(=O)O (acetic acid) + CC(O)CCN: hydrolysis of the C(=O)-O bond, 2.6, 1.3
- CC(=O)CCCC(C)C + CN (methylamine) = CN=C(C)CCCC(C)C + O (water): imine formation with methylamine, 0.3, 2.0